**Bonds broken and formed, calculated (gas phase, 298.15 K, bond dissociation enthalpies in kcal/mol, ±0.6 kcal/mol)**

Cc1ccc2cccc(F)c2c1 + ClCl -> Cl + Cc1ccc2cccc(F)c2c1Cl
Broken: H-C in Cc1ccc2cccc(F)c2c1 114.1, Cl-Cl in ClCl 57.8
Formed: H-Cl in Cl 103.0, C-Cl in Cc1ccc2cccc(F)c2c1Cl 93.2
ΔH = 171.9 - 196.2 = -24.3 kcal/mol

Cc1cccc2ccc(C(C)C)cc12 + O -> CC(C)c1ccc2cccc(O)c2c1 + C
Broken: C-C in Cc1cccc2ccc(C(C)C)cc12 103.5, O-H in O 118.6
Formed: C-O in CC(C)c1ccc2cccc(O)c2c1 111.8, C-H in C 104.7
ΔH = 222.1 - 216.5 = 5.6 kcal/mol